Calculated positions (Å) and forces (eV/Å, ±0.009), one bond to hydrogen stretched or pressed. Atoms in the order of the SMILES, hydrogens last

molecule	bond	relaxed length (Å)	length (Å)	force on H, away from its neighbour (eV/Å)	energy above the relaxed shape (eV)
C=C=COC(C)=O	C6–H13	1.088	1.196	-2.678	0.160

## C=C=COC(C)=O

atom	x (Å)	y (Å)	z (Å)	Fx (eV/Å)	Fy (eV/Å)	Fz (eV/Å)
C1	-0.615	-1.675	2.756	0.001	0.001	-0.001
C2	-0.160	-0.822	1.877	-0.009	-0.018	0.011
C3	0.318	0.049	1.031	0.025	0.039	-0.002
O4	-0.077	0.007	-0.300	0.021	-0.001	-0.006
C5	0.471	0.947	-1.116	-0.128	0.008	0.024
C6	-0.047	0.780	-2.510	-2.382	0.195	0.004
O7	1.254	1.779	-0.746	0.002	-0.011	-0.024
H8	-1.518	-1.471	3.316	0.002	0.001	0.004
H9	-0.106	-2.611	2.942	-0.001	0.001	-0.002
H10	1.017	0.830	1.286	-0.015	-0.019	-0.001
H11	0.401	1.528	-3.153	-0.080	0.039	-0.013
H12	0.193	-0.219	-2.870	-0.103	0.009	0.000
H13	-1.238	0.889	-2.511	2.667	-0.242	0.005